Bond lengths and angles, calculated (isolated molecules, atoms numbered as in the SMILES, hydrogens last):

O=C(OCCO[C@H]1CC[C@@H]2CCS[C@@H]2C1)c1nnsn1

bond: length (Å)
O1=C2: 1.200
C2-O3: 1.332
O3-C4: 1.441
C4-C5: 1.513
C5-O6: 1.411
O6-C7: 1.424
C7-C8: 1.515
C8-C9: 1.522
C9-C10: 1.528
C10-C11: 1.525
C11-C12: 1.530
C12-S13: 1.824
S13-C14: 1.835
C14-C15: 1.527
C2-C16: 1.496
C16:N17: 1.369
N17:N18: 1.292
N18:S19: 1.657
S19:N20: 1.609
C15-C7: 1.522
N20:C16: 1.317
C14-C10: 1.530

angle: value (degrees)
O1-C2-O3: 126.1
O1-C2-C16: 123.9
O3-C2-C16: 110.0
C2-O3-C4: 116.4
O3-C4-C5: 107.7
C4-C5-O6: 114.7
C5-O6-C7: 116.9
O6-C7-C8: 106.0
O6-C7-C15: 112.6
C8-C7-C15: 110.3
C7-C8-C9: 110.4
C8-C9-C10: 112.1
C9-C10-C11: 111.9
C9-C10-C14: 112.1

CCO/C=C/c1nnn[nH]1

bond: length (Å)
C1-C2: 1.507
C2-O3: 1.426
O3-C4: 1.336
C4=C5: 1.343
C5-C6: 1.448
C6:N7: 1.320
N7:N8: 1.358
N8:N9: 1.287
N9:N10: 1.348
N10:C6: 1.344

angle: value (degrees)
C1-C2-O3: 107.6
C2-O3-C4: 116.8
O3-C4-C5: 127.3
C4-C5-C6: 119.4
C5-C6-N7: 127.9
C5-C6-N10: 124.7
N7-C6-N10: 107.5
C6-N7-N8: 106.1
N7-N8-N9: 111.4
N8-N9-N10: 105.7
N9-N10-C6: 109.2

CCO/C=C\c1nnn[nH]1

bond: length (Å)
C1-C2: 1.506
C2-O3: 1.433
O3-C4: 1.355
C4=C5: 1.338
C5-C6: 1.444
C6:N7: 1.321
N7:N8: 1.356
N8:N9: 1.291
N9:N10: 1.342
N10:C6: 1.344

angle: value (degrees)
C1-C2-O3: 107.8
C2-O3-C4: 114.7
O3-C4-C5: 121.9
C4-C5-C6: 124.1
C5-C6-N7: 126.0
C5-C6-N10: 126.2
N7-C6-N10: 107.7
C6-N7-N8: 106.0
N7-N8-N9: 111.2
N8-N9-N10: 106.0
N9-N10-C6: 109.1

NC[C@H](Cl)Cc1ccncc1

bond: length (Å)
N1-C2: 1.457
C2-C3: 1.518
C3-Cl4: 1.803
C3-C5: 1.525
C5-C6: 1.503
C6:C7: 1.392
C7:C8: 1.389
C8:N9: 1.335
N9:C10: 1.336
C10:C11: 1.390
C11:C6: 1.392

angle: value (degrees)
N1-C2-C3: 111.1
C2-C3-Cl4: 108.9
C2-C3-C5: 114.5
Cl4-C3-C5: 108.5
C3-C5-C6: 110.9
C5-C6-C7: 121.2
C5-C6-C11: 121.6
C7-C6-C11: 117.2
C6-C7-C8: 119.3
C7-C8-N9: 123.8
C8-N9-C10: 116.6
N9-C10-C11: 124.0
C10-C11-C6: 119.2